Geometry and vibrations of CN(/C=C\[C@H]1CO1)CCl, C6H10ClNO (computed, gas phase, Å, at the energy minimum):

Frequencies (harmonic, cm-1): 40, 66, 105, 154, 180, 195, 252, 330, 358, 413, 456, 560, 624, 712, 754, 808, 846, 898, 958, 966, 978, 1070, 1104, 1141, 1148, 1157, 1180, 1187, 1272, 1293, 1303, 1333, 1382, 1418, 1459, 1487, 1493, 1508, 1525, 1529, 1716, 3026, 3102, 3103, 3114, 3141, 3169, 3175, 3189, 3191, 3200
Zero-point energy: 4.263 eV
Entropy at 298.15 K (vibrations below 60 cm^-1 counted as 60): 413.4 J/(mol K)
Rotational constants (GHz): 2.052, 0.860, 0.673

19
CN(/C=C\[C@H]1CO1)CCl
C -0.009 -2.569 -1.015
N 0.283 -1.338 -0.301
C 0.445 -0.194 -1.081
C 0.251 1.105 -0.806
C -0.322 1.773 0.379
C 0.387 2.891 1.018
O -0.713 3.136 0.147
C -0.201 -1.274 1.008
Cl -2.042 -1.154 1.131
H -1.062 -2.634 -1.298
H 0.237 -3.418 -0.379
H 0.603 -2.618 -1.912
H 0.853 -0.434 -2.054
H 0.564 1.794 -1.580
H -1.040 1.230 0.978
H 0.206 3.112 2.062
H 1.353 3.184 0.626
H 0.179 -0.405 1.531
H 0.026 -2.188 1.544